# Geometry (computed, isolated molecules, Å, at the energy minimum)

## COCCc1cccc(CCO)c1, C11H16O2

Rotational constants (GHz): 1.164, 0.402, 0.327

29
C11H16O2
C 0.5278 -4.3715 1.4888
O 1.1186 -3.6014 0.4681
C 0.4138 -2.4014 0.2546
C 1.1035 -1.6235 -0.8510
C 0.3925 -0.3259 -1.1170
C -0.6014 -0.2403 -2.0888
C -1.2826 0.9549 -2.2976
C -0.9804 2.0739 -1.5328
C 0.0110 2.0136 -0.5514
C 0.2914 3.2022 0.3262
C -0.7201 3.2972 1.4646
O -0.6755 2.1687 2.3189
C 0.6841 0.8085 -0.3565
H -0.4993 -4.6474 1.2307
H 1.1223 -5.2730 1.6023
H 0.5146 -3.8263 2.4374
H 0.3909 -1.8051 1.1765
H -0.6261 -2.6142 -0.0258
H 2.1360 -1.4392 -0.5535
H 1.1239 -2.2384 -1.7509
H -0.8349 -1.1091 -2.6907
H -2.0456 1.0139 -3.0612
H -1.5096 3.0031 -1.7014
H 1.2921 3.1263 0.7523
H 0.2440 4.1220 -0.2601
H -0.4971 4.1570 2.0933
H -1.7252 3.4292 1.0517
H -0.8317 1.3904 1.7773
H 1.4630 0.7558 0.3960

## COCc1cccc(-c2ccc(OC)cc2)c1, C15H16O2

Rotational constants (GHz): 0.975, 0.213, 0.181

33
C15H16O2
C 0.3965 0.9359 -4.2773
O -0.2868 1.9528 -3.5762
C -1.6150 1.5852 -3.2677
C -1.7088 0.4696 -2.2564
C -2.5841 -0.5944 -2.4441
C -2.6838 -1.5942 -1.4807
C -1.8996 -1.5423 -0.3374
C -1.0058 -0.4845 -0.1349
C -0.1617 -0.4284 1.0768
C 1.1478 0.0399 1.0182
C 1.9561 0.0981 2.1515
C 1.4472 -0.3181 3.3778
O 2.1418 -0.3017 4.5459
C 3.4744 0.1671 4.4896
C 0.1363 -0.7911 3.4563
C -0.6515 -0.8447 2.3214
C -0.9286 0.5168 -1.1032
H -0.1287 0.6811 -5.2034
H 0.5012 0.0307 -3.6738
H 1.3815 1.3235 -4.5195
H -2.0809 2.4876 -2.8728
H -2.1504 1.2971 -4.1802
H -3.1861 -0.6429 -3.3424
H -3.3606 -2.4236 -1.6314
H -1.9582 -2.3383 0.3923
H 1.5609 0.3482 0.0671
H 2.9693 0.4570 2.0593
H 3.5155 1.2002 4.1407
H 4.0854 -0.4602 3.8384
H 3.8539 0.1129 5.5042
H -0.2454 -1.1015 4.4182
H -1.6720 -1.1934 2.4033
H -0.2599 1.3558 -0.9597

## COCc1cccc(C#N)c1, C9H9NO

Rotational constants (GHz): 2.245, 0.640, 0.550

20
C9H9NO
C -1.8812 -1.3810 -1.6600
O -1.1035 -2.2310 -0.8413
C -0.8642 -1.6677 0.4288
C 0.0814 -0.4919 0.3762
C 1.2645 -0.5888 -0.3584
C 2.1512 0.4780 -0.4172
C 1.8716 1.6595 0.2591
C 0.6913 1.7609 0.9933
C 0.3845 2.9775 1.6895
N 0.1351 3.9583 2.2528
C -0.2035 0.6882 1.0481
H -2.0278 -1.8953 -2.6045
H -2.8539 -1.1840 -1.2000
H -1.3784 -0.4280 -1.8427
H -0.4308 -2.4668 1.0293
H -1.8065 -1.3621 0.8976
H 1.4745 -1.5043 -0.8943
H 3.0628 0.3932 -0.9905
H 2.5525 2.4969 0.2193
H -1.1196 0.7885 1.6150

## COCc1cccc(CCCO)c1, C11H16O2

Rotational constants (GHz): 1.095, 0.498, 0.395

29
C11H16O2
C -2.7461 -0.2835 2.6264
O -3.0156 -0.3146 1.2407
C -2.5770 0.8593 0.5900
C -1.0740 0.9962 0.5530
C -0.4605 2.2094 0.8434
C 0.9268 2.3228 0.7904
C 1.7009 1.2201 0.4573
C 1.1035 -0.0104 0.1693
C 1.9462 -1.1909 -0.2294
C 2.3780 -1.1323 -1.6984
C 1.2101 -1.1550 -2.6592
O 0.5015 -2.3730 -2.4533
C -0.2847 -0.1046 0.2171
H -3.1314 -1.2075 3.0466
H -3.2476 0.5662 3.1006
H -1.6740 -0.2147 2.8261
H -3.0119 1.7445 1.0697
H -2.9752 0.7948 -0.4224
H -1.0648 3.0643 1.1196
H 1.4014 3.2656 1.0249
H 2.7803 1.3061 0.4320
H 1.3901 -2.1124 -0.0619
H 2.8392 -1.2274 0.3973
H 3.0289 -1.9805 -1.9168
H 2.9530 -0.2208 -1.8777
H 0.5567 -0.2977 -2.4737
H 1.5753 -1.0927 -3.6877
H -0.2661 -2.3786 -3.0260
H -0.7629 -1.0526 0.0020

## COCc1cccc(CCc2ccccc2)c1, C16H18O

Rotational constants (GHz): 0.610, 0.408, 0.282

35
C16H18O
C 2.1545 2.3676 0.0400
O 1.4811 3.1809 0.9771
C 0.1014 2.8783 1.0427
C -0.1769 1.5018 1.5920
C 0.3619 1.1223 2.8215
C 0.1130 -0.1463 3.3272
C -0.6767 -1.0427 2.6113
C -1.2231 -0.6822 1.3822
C -2.0194 -1.6712 0.5780
C -1.1308 -2.5460 -0.3260
C -0.4059 -1.7441 -1.3705
C -1.0632 -1.3480 -2.5362
C -0.4216 -0.5622 -3.4864
C 0.8948 -0.1598 -3.2834
C 1.5604 -0.5496 -2.1268
C 0.9122 -1.3335 -1.1775
C -0.9584 0.5955 0.8846
H 1.7138 2.4714 -0.9568
H 2.1181 1.3126 0.3236
H 3.1882 2.7008 0.0152
H -0.3537 2.9746 0.0498
H -0.3302 3.6392 1.6921
H 0.9788 1.8218 3.3694
H 0.5262 -0.4373 4.2832
H -0.8718 -2.0296 3.0126
H -2.7436 -1.1423 -0.0443
H -2.5813 -2.3222 1.2499
H -1.7593 -3.2957 -0.8104
H -0.4091 -3.0783 0.2957
H -2.0864 -1.6628 -2.7024
H -0.9448 -0.2720 -4.3870
H 1.3989 0.4456 -4.0235
H 2.5841 -0.2423 -1.9629
H 1.4309 -1.6256 -0.2731
H -1.3620 0.8814 -0.0806

## COCc1cccc(CS)c1, C9H12OS

Rotational constants (GHz): 1.396, 0.573, 0.460

23
C9H12OS
C 1.4843 -2.0583 -1.6198
O 0.2373 -2.5040 -1.1302
C 0.1123 -2.3055 0.2626
C 0.0329 -0.8495 0.6487
C 0.8099 -0.3342 1.6783
C 0.7095 1.0109 2.0301
C -0.1559 1.8463 1.3417
C -0.9387 1.3448 0.2989
C -1.8501 2.2471 -0.4758
S -0.9674 3.2553 -1.7120
C -0.8404 -0.0011 -0.0340
H 1.6159 -0.9837 -1.4682
H 2.3071 -2.5854 -1.1262
H 1.5056 -2.2769 -2.6833
H -0.8043 -2.8207 0.5474
H 0.9479 -2.7792 0.7910
H 1.4966 -0.9826 2.2071
H 1.3146 1.4050 2.8344
H -0.2200 2.8952 1.5996
H -2.6313 1.6777 -0.9732
H -2.3263 2.9773 0.1767
H -0.4016 2.2250 -2.3503
H -1.4381 -0.4034 -0.8433